## Heats of reaction (computed, gas phase, 298.15 K, machine-learned potential, ±0.03 eV)

{"reaction": "CNc1conn1 + O[N+](=O)[O-] → CNc1nnoc1[N+](=O)[O-] + O", "heat_of_reaction_ev": -1.025}